Isomers of C13H22N5O3PS, computed (gas phase, 298.15 K, from a machine-learned potential, ±0.3 kcal/mol)

isomer                                              relative enthalpy (kcal/mol)
CNC[P@@](C)n1cncc1C[C@](C)(O)NS(=O)(=O)c1ccc[nH]1   0.0
CNC[P@@](C)n1cncc1C[C@@](C)(O)NS(=O)(=O)c1ccc[nH]1  0.6